Enthalpies of isomers, calculated (gas phase, 298.15 K, ±1.5 kJ/mol)

C5H7FN2O:

| isomer | relative enthalpy (kJ/mol) |
| --- | --- |
| N#CC[C@@H](F)CC(N)=O | 0 |
| CC(=O)N[C@@H](C#N)CF | 47 |
| OCCc1cc(F)n[nH]1 | 111 |
| CN(C)c1nc(F)co1 | 129 |
| OCCn1cc(F)cn1 | 153 |
| C#CCNC(=O)NCF | 163 |
| CN(C)c1cc(F)on1 | 238 |
| N#C[C@@H]1CN(F)CCO1 | 313 |

C10H11NO:

| isomer | relative enthalpy (kJ/mol) |
| --- | --- |
| C=COC/C=C/c1ccncc1 | 0 |
| C=COC/C=C\c1ccncc1 | 8 |

C3H5N3S2:

| isomer | relative enthalpy (kJ/mol) |
| --- | --- |
| CSc1nsc(N)n1 | 0 |
| CNc1nsc(S)n1 | 21 |
| N#CCNC(=S)NS | 81 |
| CSNC(=S)NC#N | 102 |